Computed reaction energies (isolated molecules, 298.15 K, ±0.4 to 0.9 kcal/mol):

| reaction | type | ΔH (kcal/mol) | Gibbs energy of reaction (kcal/mol) |
| --- | --- | --- | --- |
| C#CCC(F)Cc1ccc(C)cc1 + O[N+](=O)[O-] (nitric acid) = C#CCC(F)Cc1ccc(C)c([N+](=O)[O-])c1 + O (water) | nitration of the aromatic ring with nitric acid | -29.1 | -26.6 |
| C#CCC(F)Cc1cccs1 + ClCl (chlorine) = C#CCC(F)Cc1ccc(Cl)s1 + Cl (hydrogen chloride) | chlorination of the aromatic ring | -25.5 | -25.0 |
| C#CCCC(F)Br + C (methane) = C#CC (propyne) + CCC(F)Br | exchange of groups with methane | 2.0 | 0.5 |
| C#CCCC(F)CCl = C#CCCC(=C)F + Cl (hydrogen chloride) | loss of hydrogen chloride | 12.9 | 2.0 |
| C#CCCC(F)c1ccc(C#N)cc1 + C (methane) = C#CCCCF + Cc1ccc(C#N)cc1 | exchange of groups with methane | 5.0 | 1.7 |
| C=C(C)CCF + O (water) = CC(C)(O)CCF | addition of water to the C=C bond | -13.4 | -1.8 |
| C=CC(C)F + Br (hydrogen bromide) = CC(F)CCBr | addition of hydrogen bromide to the C=C bond | -18.7 | -8.2 |
| C=CC(F)CS + C (methane) = C=CCF + CCS | exchange of groups with methane | 6.9 | 4.9 |